Calculated positions (Å), relaxed molecules. Atoms in the order of the SMILES, hydrogens last

O=[N+]([O-])O/C=C\CO:

Angles: O1–N2–O3 131°, O1–N2–O4 112°, O3–N2–O4 117°, N2–O4–C5 113°, O4–C5–C6 119°, C5–C6–C7 126°, C6–C7–O8 111°

C5=C6 Z: O4 and C7 on the same side

| atom | x (Å) | y (Å) | z (Å) |
| --- | --- | --- | --- |
| O1 | -2.493 | 0.105 | 2.355 |
| N2 | -1.444 | -0.385 | 2.068 |
| O3 | -0.943 | -1.422 | 2.409 |
| O4 | -0.695 | 0.441 | 1.168 |
| C5 | 0.561 | -0.072 | 0.869 |
| C6 | 1.055 | 0.092 | -0.353 |
| C7 | 0.319 | 0.673 | -1.518 |
| O8 | 0.418 | -0.168 | -2.657 |
| H9 | 1.090 | -0.515 | 1.696 |
| H10 | 2.072 | -0.231 | -0.523 |
| H11 | -0.721 | 0.870 | -1.255 |
| H12 | 0.773 | 1.617 | -1.814 |
| H13 | 0.006 | -1.006 | -2.444 |

C=CO[C@H](/C=C/S(C)(=O)=O)CCl:

Angles: C1–C2–O3 128°, C2–O3–C4 117°, O3–C4–C5 114°, O3–C4–C11 107°, C5–C4–C11 111°, C4–C5–C6 124°, C5–C6–S7 120°, C6–S7–C8 103°, C6–S7–O9 108°, C6–S7–O10 108°, C8–S7–O9 108°, C8–S7–O10 108°, O9–S7–O10 120°, C4–C11–Cl12 112°

C4 [C@H]: H16, C5, C11 anticlockwise seen from O3
C5=C6 E: C4 and S7 on opposite sides

| atom | x (Å) | y (Å) | z (Å) |
| --- | --- | --- | --- |
| C1 | -0.517 | -2.308 | 1.902 |
| C2 | -0.860 | -1.101 | 2.346 |
| O3 | -1.315 | -0.039 | 1.624 |
| C4 | -1.598 | -0.257 | 0.260 |
| C5 | -0.384 | -0.233 | -0.618 |
| C6 | 0.836 | 0.073 | -0.197 |
| S7 | 2.175 | 0.058 | -1.331 |
| C8 | 2.605 | 1.765 | -1.452 |
| O9 | 1.683 | -0.368 | -2.608 |
| O10 | 3.267 | -0.630 | -0.708 |
| C11 | -2.604 | 0.798 | -0.166 |
| Cl12 | -1.933 | 2.443 | -0.091 |
| H13 | -0.527 | -2.589 | 0.861 |
| H14 | -0.188 | -3.041 | 2.621 |
| H15 | -0.804 | -0.834 | 3.391 |
| H16 | -2.100 | -1.226 | 0.146 |
| H17 | -0.533 | -0.468 | -1.666 |
| H18 | 1.081 | 0.308 | 0.830 |
| H19 | 3.466 | 1.810 | -2.116 |
| H20 | 2.872 | 2.134 | -0.464 |
| H21 | 1.766 | 2.314 | -1.868 |
| H22 | -2.918 | 0.622 | -1.192 |
| H23 | -3.464 | 0.769 | 0.496 |